Geometry (computed, isolated molecules, Å, at the energy minimum):

**C[C@@H](Cl)C(=O)O, C3H5ClO2**

11
C3H5ClO2
O 0.37 -0.41 1.77
C 0.63 0.31 0.85
H 1.98 1.22 1.77
H -1.55 -1.14 0.09
C -0.08 0.30 -0.49
H -1.38 -0.93 -1.66
Cl -1.20 1.71 -0.49
H -0.15 -1.82 -0.74
O 1.60 1.24 0.88
H 0.64 0.50 -1.28
C -0.85 -0.98 -0.71

Rotational constants (GHz): 3.927, 2.358, 1.747

**C[C@@H](Oc1ccccc1)C(=O)O, C9H10O3**

22
C9H10O3
H -2.23 -0.49 2.69
C 2.21 -0.72 -1.29
O -0.86 2.37 0.13
C -1.92 0.52 2.42
C 1.28 -0.31 -0.32
C 0.45 -1.77 -2.55
C -0.69 0.44 1.53
H -1.52 -1.61 -1.70
C 1.80 -1.44 -2.40
H 3.25 -0.46 -1.16
H 1.63 0.25 0.53
H -2.73 1.00 1.87
O 0.58 2.46 1.86
C -0.06 -0.64 -0.48
C -0.47 -1.37 -1.60
C -0.23 1.85 1.20
H 0.12 -2.33 -3.41
H -1.70 1.08 3.32
H 2.52 -1.75 -3.14
H 0.13 -0.04 2.07
O -1.05 -0.30 0.39
H -0.51 3.26 0.02

Rotational constants (GHz): 1.883, 0.608, 0.533

**CC[C@@H](C(=O)O)P(C)C, C6H13O2P**

22
C6H13O2P
H 1.58 1.34 2.55
H 1.92 1.83 -0.48
H -2.99 -2.30 0.09
C 2.46 0.92 -0.24
H -1.82 -2.49 -1.22
H 0.10 0.40 2.66
C 0.76 0.92 1.97
C -1.11 -1.27 0.42
H 0.38 -1.23 -1.14
C -0.48 0.69 -1.00
O 0.03 0.86 -2.24
P 1.47 -0.26 0.76
C 0.00 -0.57 -0.36
O -1.22 1.49 -0.50
H 2.77 0.44 -1.17
H 3.35 1.18 0.33
C -2.22 -1.79 -0.49
H -0.67 -2.09 0.99
H -1.53 -0.56 1.14
H 0.21 1.73 1.49
H -0.31 1.71 -2.55
H -2.69 -0.97 -1.03

Rotational constants (GHz): 1.660, 1.132, 0.899